Calculated conformers (gas phase, atoms numbered as in the SMILES, hydrogens last, ±0.1 kcal/mol):

C[C@H]1CC[C@@H]2CC[C@H](C(=O)N[C@H]3CC[C@@H]4CC[C@@H]4NC3)CCC[C@H]21:

conformer: shape | relative energy (kcal/mol)
- 1: C7-C8-C9-O10 -52°; C8-C9-N11-C12 176°; C9-N11-C12-C13 149° | 0.00
- 2: C7-C8-C9-O10 -38°; C8-C9-N11-C12 173°; C9-N11-C12-C13 154° | 4.05
- 3: C7-C8-C9-O10 -51°; C8-C9-N11-C12 178°; C9-N11-C12-C13 157° | 4.16
- 4: C7-C8-C9-O10 -47°; C8-C9-N11-C12 178°; C9-N11-C12-C13 158° | 4.19
- 5: C7-C8-C9-O10 -70°; C8-C9-N11-C12 -176°; C9-N11-C12-C13 155° | 4.22

C[C@H]1CC[C@H]2CC[C@H](CCc3ccnnc3)C[C@H]2C1:

- 1: C7-C8-C9-C10 173°; C8-C9-C10-C11 -59°; C9-C10-C11-C12 -73°; C1 on C2 equatorial; C6 on C5 axial; C17 on C18 equatorial; C4 on C5 equatorial; C9 on C8 equatorial; C19 on C18 axial | 0.00
- 2: C7-C8-C9-C10 171°; C8-C9-C10-C11 -61°; C9-C10-C11-C12 -79°; C1 on C2 equatorial; C6 on C5 axial; C17 on C18 equatorial; C4 on C5 equatorial; C9 on C8 equatorial; C19 on C18 axial | 0.03
- 3: C7-C8-C9-C10 176°; C8-C9-C10-C11 -55°; C9-C10-C11-C12 111°; C1 on C2 equatorial; C6 on C5 axial; C17 on C18 equatorial; C4 on C5 equatorial; C9 on C8 equatorial; C19 on C18 axial | 0.04
- 4: C7-C8-C9-C10 174°; C8-C9-C10-C11 -55°; C9-C10-C11-C12 -66°; C1 on C2 equatorial; C6 on C5 axial; C17 on C18 equatorial; C4 on C5 equatorial; C9 on C8 equatorial; C19 on C18 axial | 0.05
- 5: C7-C8-C9-C10 64°; C8-C9-C10-C11 178°; C9-C10-C11-C12 92°; C1 on C2 equatorial; C6 on C5 axial; C17 on C18 equatorial; C4 on C5 equatorial; C9 on C8 equatorial; C19 on C18 axial | 0.73

C[C@H]1CC[C@H]2CC[C@@H](CCc3ccnnc3)C[C@H]2C1:

- 1: C7-C8-C9-C10 -71°; C8-C9-C10-C11 81°; C9-C10-C11-C12 -126°; C1 on C2 equatorial; C6 on C5 axial; C17 on C18 equatorial; C4 on C5 equatorial; C9 on C8 axial; C19 on C18 axial | 0.00
- 2: C7-C8-C9-C10 -60°; C8-C9-C10-C11 -62°; C9-C10-C11-C12 -71° | 0.84
- 3: C7-C8-C9-C10 -67°; C8-C9-C10-C11 -62°; C9-C10-C11-C12 -77° | 1.15
- 4: C7-C8-C9-C10 -61°; C8-C9-C10-C11 -57°; C9-C10-C11-C12 -65° | 1.29
- 5: C7-C8-C9-C10 -69°; C8-C9-C10-C11 179°; C9-C10-C11-C12 98° | 1.58

C[C@H]1CC[C@H]2CC[C@@H](CCc3ccnnc3)C[C@@H]2C1:

- 1: C7-C8-C9-C10 -90°; C8-C9-C10-C11 64°; C9-C10-C11-C12 -108°; C1 on C2 axial; C6 on C5 equatorial; C17 on C18 equatorial; C4 on C5 equatorial; C9 on C8 axial; C19 on C18 equatorial | 0.00
- 2: C7-C8-C9-C10 -178°; C8-C9-C10-C11 59°; C9-C10-C11-C12 -113° | 3.08
- 3: C7-C8-C9-C10 -178°; C8-C9-C10-C11 62°; C9-C10-C11-C12 -107° | 3.08
- 4: C7-C8-C9-C10 -179°; C8-C9-C10-C11 59°; C9-C10-C11-C12 -111° | 3.08
- 5: C7-C8-C9-C10 -67°; C8-C9-C10-C11 -60°; C9-C10-C11-C12 -70° | 3.37